Distorted molecules, calculated positions (Å), relaxed positions (Å), forces (eV/Å, ±0.009) and work on the way back, half of force times distance (eV). Atoms in the order of the SMILES, hydrogens last

## C#CCCOCCC#N

atom,x (Å),y (Å),z (Å),x0 (Å),y0 (Å),z0 (Å),Fx (eV/Å),Fy (eV/Å),Fz (eV/Å),work (eV)
C1,-2.294,2.541,-1.247,-2.246,2.484,-1.239,0.185,-7.514,2.287,0.228
C2,-2.247,1.327,-0.871,-2.300,1.345,-0.848,-0.967,5.726,-1.469,0.060
C3,-2.378,-0.027,-0.395,-2.351,-0.042,-0.393,1.571,-0.843,2.623,0.030
C4,-0.917,-0.693,-0.479,-1.018,-0.751,-0.542,-6.024,-3.734,-3.456,0.521
O5,-0.095,-0.178,0.349,-0.101,-0.158,0.351,3.360,2.843,3.158,0.022
C6,1.232,-0.653,0.192,1.194,-0.685,0.205,-2.995,-1.302,1.921,0.090
C7,2.064,-0.007,1.175,2.074,0.038,1.211,-2.129,2.793,2.946,0.105
C8,3.352,-0.464,1.165,3.451,-0.443,1.143,9.749,-3.333,-1.268,0.462
N9,4.497,-0.873,1.011,4.532,-0.846,1.064,-5.945,2.075,0.965,-0.050
H10,-2.190,3.503,-1.531,-2.202,3.490,-1.573,0.211,2.359,-0.755,-0.001
H11,-3.173,-0.583,-0.875,-3.103,-0.584,-0.968,0.268,-0.217,-0.587,0.037
H12,-2.673,-0.091,0.726,-2.653,-0.075,0.654,0.516,0.546,-1.657,0.069
H13,-1.063,-1.803,-0.363,-1.135,-1.814,-0.307,-0.010,0.400,0.588,0.015
H14,-0.681,-0.694,-1.527,-0.655,-0.663,-1.571,0.811,0.794,-0.857,0.042
H15,1.514,-0.564,-0.774,1.567,-0.520,-0.812,1.204,0.631,-3.112,0.105
H16,1.188,-1.694,0.428,1.202,-1.763,0.398,0.167,-1.107,-0.019,0.040
H17,1.669,-0.131,2.222,1.688,-0.120,2.217,0.007,-0.196,-0.989,0.001
H18,2.063,1.080,1.076,2.057,1.108,1.010,0.021,0.081,-0.321,0.012

Sum of the work: 1.787 eV. Energy above the relaxed shape: 1.757 eV

## Oc1cc(-c2ccccc2)no1

atom,x (Å),y (Å),z (Å),x0 (Å),y0 (Å),z0 (Å),Fx (eV/Å),Fy (eV/Å),Fz (eV/Å),work (eV)
O1,2.007,-3.728,-1.279,1.954,-3.911,-1.003,8.969,-15.116,-4.096,0.580
C2,1.740,-2.803,-0.706,1.613,-2.700,-0.572,-13.284,19.562,7.017,2.321
C3,0.393,-2.044,-0.991,0.481,-1.979,-0.744,13.233,2.384,6.810,1.501
C4,0.871,-0.748,0.055,0.763,-0.778,-0.033,-14.920,-2.114,-8.868,1.228
C5,-0.060,0.390,0.045,-0.104,0.396,0.139,-2.406,0.322,-0.490,0.031
C6,0.248,1.473,0.725,0.342,1.504,0.864,7.987,-1.104,3.733,0.618
C7,-0.379,2.561,1.049,-0.483,2.607,1.029,-7.191,6.964,0.616,0.528
C8,-1.774,2.722,0.658,-1.759,2.619,0.471,2.615,-7.722,-3.185,0.715
C9,-2.306,1.488,-0.184,-2.206,1.521,-0.251,10.678,5.132,6.457,0.402
C10,-1.405,0.544,-0.451,-1.382,0.414,-0.417,2.529,-4.172,-0.878,0.285
N11,1.964,-0.767,0.388,1.959,-0.792,0.511,10.907,0.375,5.393,0.300
O12,2.506,-2.009,0.278,2.511,-2.040,0.160,1.007,-3.456,-3.108,0.239
H13,2.738,-4.078,-0.607,2.841,-4.110,-0.688,-0.990,-0.687,-2.557,0.064
H14,-0.533,-2.133,-1.199,-0.397,-2.264,-1.290,-5.976,-1.568,-1.840,-0.220
H15,1.269,1.419,1.293,1.333,1.488,1.295,-1.433,0.058,-1.280,-0.045
H16,-0.072,3.498,1.595,-0.131,3.459,1.593,0.685,-1.676,-0.415,0.013
H17,-2.539,3.352,0.688,-2.399,3.480,0.602,-2.150,3.625,1.117,0.033
H18,-3.113,1.353,-0.579,-3.196,1.523,-0.686,-9.427,-0.551,-3.958,0.556
H19,-1.660,-0.304,-1.055,-1.739,-0.438,-0.979,-0.832,-0.256,-0.466,0.032

Sum of the work: 9.181 eV. Energy above the relaxed shape: 9.600 eV